Torsional profiles (computed, gas phase, the rest relaxed at each angle, atoms numbered as in the SMILES, hydrogens last, ±0.4 kJ/mol):

O=C=C/C=C/C=O

C2-C3-C4-C5 angle (degrees): torsional energy (kJ/mol)
- 0: 5.8
- 60: 20.9
- 120: 24.8
- 180: 0.0
- 240: 24.8
- 300: 20.9

O=C=C/C=C/Cl

- 0: 7.1
- 60: 10.8
- 120: 16.4
- 180: 0.0
- 240: 16.4
- 300: 10.8

CC(=O)/C=C/CF

C1-C2-C4-C5 angle (degrees): torsional energy (kJ/mol)
- 0: 2.0
- 60: 16.5
- 120: 14.5
- 180: 0.0
- 240: 14.5
- 300: 16.5